Calculated conformers (isolated molecules, atoms numbered as in the SMILES, hydrogens last, ±0.4 kJ/mol)

CC(=O)Nc1cc(O)nc(C(C)C)n1:

| conformer | shape | relative energy (kJ/mol) |
| --- | --- | --- |
| 1 | C1-C2-N4-C5 -178°; C2-N4-C5-C6 -1°; C6-C7-O8-H20 -180°; N9-C10-C11-C12 61° | 0.00 |
| 2 | C1-C2-N4-C5 178°; C2-N4-C5-C6 0°; C6-C7-O8-H20 180°; N9-C10-C11-C12 -118° | 0.56 |
| 3 | C1-C2-N4-C5 -1°; C2-N4-C5-C6 180°; C6-C7-O8-H20 180°; N9-C10-C11-C12 118° | 13.06 |
| 4 | C1-C2-N4-C5 0°; C2-N4-C5-C6 180°; C6-C7-O8-H20 -180°; N9-C10-C11-C12 62° | 13.90 |
| 5 | C1-C2-N4-C5 -178°; C2-N4-C5-C6 0°; C6-C7-O8-H20 0°; N9-C10-C11-C12 -62° | 15.25 |

C=C/C=C(/C(N)=O)C(=O)CF:

| conformer | shape | relative energy (kJ/mol) |
| --- | --- | --- |
| 1 | C1-C2-C3-C4 -178°; C3-C4-C5-N6 -165°; C4-C5-N6-H16 175°; C3-C4-C8-O9 138°; C4-C8-C10-F11 -17°; hydrogen bond N6-H···O9 1.99 Å | 0.00 |
| 2 | C1-C2-C3-C4 -180°; C3-C4-C5-N6 34°; C4-C5-N6-H16 26°; C3-C4-C8-O9 33°; C4-C8-C10-F11 29° | 1.23 |
| 3 | C1-C2-C3-C4 -179°; C3-C4-C5-N6 34°; C4-C5-N6-H16 21°; C3-C4-C8-O9 14°; C4-C8-C10-F11 163° | 8.27 |
| 4 | C1-C2-C3-C4 46°; C3-C4-C5-N6 166°; C4-C5-N6-H16 -14°; C3-C4-C8-O9 -135°; C4-C8-C10-F11 10°; hydrogen bond N6-H···O9 2.03 Å | 8.35 |

C=C/C=C(\C(N)=O)C(=O)CF:

| conformer | shape | relative energy (kJ/mol) |
| --- | --- | --- |
| 1 | C1-C2-C3-C4 -179°; C3-C4-C5-N6 151°; C4-C5-N6-H16 174°; C3-C4-C8-O9 -155°; C4-C8-C10-F11 36°; hydrogen bond N6-H···O9 1.92 Å | 0.00 |
| 2 | C1-C2-C3-C4 -178°; C3-C4-C5-N6 51°; C4-C5-N6-H16 21°; C3-C4-C8-O9 18°; C4-C8-C10-F11 37° | 6.62 |
| 3 | C1-C2-C3-C4 178°; C3-C4-C5-N6 -54°; C4-C5-N6-H16 -9°; C3-C4-C8-O9 9°; C4-C8-C10-F11 -173° | 10.22 |
| 4 | C1-C2-C3-C4 -180°; C3-C4-C5-N6 136°; C4-C5-N6-H16 -172°; C3-C4-C8-O9 -31°; C4-C8-C10-F11 -20° | 17.54 |

Fc1nc(C(F)(F)F)no1:

| conformer | shape | relative energy (kJ/mol) |
| --- | --- | --- |
| 1 | N3-C4-C5-F6 179° | 0.00 |
| 2 | N3-C4-C5-F6 120° | 5.47 |

CC(=O)Oc1ccccc1C(F)(F)F:

| conformer | shape | relative energy (kJ/mol) |
| --- | --- | --- |
| 1 | C1-C2-O4-C5 -174°; C2-O4-C5-C6 -78°; C9-C10-C11-F12 5° | 0.00 |
| 2 | C1-C2-O4-C5 3°; C2-O4-C5-C6 83°; C9-C10-C11-F12 -123° | 19.69 |

CC(=O)Oc1cccc(N)c1N(C)C:

| conformer | shape | relative energy (kJ/mol) |
| --- | --- | --- |
| 1 | C1-C2-O4-C5 -176°; C2-O4-C5-C6 73°; C8-C9-N10-H21 -159°; C9-C11-N12-C13 91° | 0.00 |
| 2 | C1-C2-O4-C5 -178°; C2-O4-C5-C6 100°; C8-C9-N10-H21 27°; C9-C11-N12-C13 -80° | 0.26 |